# Bonds broken and formed, calculated (gas phase, 298.15 K, bond dissociation enthalpies in kcal/mol, ±0.5 kcal/mol)

COC(N)C(=O)OCC#N + Cl (hydrogen chloride) -> COC(N)C(=O)OC(Cl)C#N + [H][H] (hydrogen): ΔH 20.3 kcal/mol
  broken: C-H in COC(N)C(=O)OCC#N 91.0, Cl-H in Cl (hydrogen chloride) 103.0
  formed: C-Cl in COC(N)C(=O)OC(Cl)C#N 69.6, H-H in [H][H] (hydrogen) 104.1